Reaction enthalpies from bond strengths (calculated, isolated molecules, 298.15 K, bond dissociation enthalpies in kcal/mol, machine-learned potential, ±0.5 kcal/mol)

NC(=O)N1CCC(C=O)C1 + N (ammonia) → NC(=O)N1CCC(N)C1 + C=O (formaldehyde): ΔH 15.2 kcal/mol
  broken: C-C in NC(=O)N1CCC(C=O)C1 82.3, N-H in N (ammonia) 107.2
  formed: C-N in NC(=O)N1CCC(N)C1 86.2, C-H in C=O (formaldehyde) 88.1